## Bonds broken and formed, calculated (isolated molecules, 298.15 K, bond dissociation enthalpies in kJ/mol, from a machine-learned potential, ±2 kJ/mol)

CC#CC(=O)C1CC1 + Br → CC#CBr + O=CC1CC1; broken C-C in CC#CC(=O)C1CC1 487, Br-H in Br 365; formed C-Br in CC#CBr 400, C-H in O=CC1CC1 375; ΔH 852 - 775 = 77 kJ/mol